Computed heats of reaction (gas phase, 298.15 K, ±0.03 eV):

reaction	ΔH (eV)	ΔG (eV)	log10 K
CS(=O)(=O)C(Cl)S(=O)(=O)NCC(F)(F)F + Cl (hydrogen chloride) → CS(=O)(=O)CS(=O)(=O)NCC(F)(F)F + ClCl (chlorine)	0.912	0.881	-14.9
CS(=O)(=O)CS(=O)(=O)NCC=NO + O (water) → CS(=O)(=O)CS(=O)(=O)NCC=O + NO (hydroxylamine)	0.501	0.442	-7.5
CCN (ethylamine) + CNS(=O)(=O)CS(C)(=O)=O → CS(=O)(=O)CS(=O)(=O)NCCN + C (methane)	-0.194	-0.083	1.4
CS(=O)(=O)CS(=O)(=O)NC(Cl)CO + Cl (hydrogen chloride) → CS(=O)(=O)CS(=O)(=O)NCCO + ClCl (chlorine)	1.103	1.054	-17.8
CS(=O)(=O)CS(=O)(=O)NCCc1ccccc1[N+](=O)[O-] + O (water) → CS(=O)(=O)CS(=O)(=O)NCCc1ccccc1 + O[N+](=O)[O-] (nitric acid)	1.157	1.080	-18.3
CS(=O)(=O)C(Cl)S(=O)(=O)NCCl + Cl (hydrogen chloride) → CS(=O)(=O)CS(=O)(=O)NCCl + ClCl (chlorine)	0.756	0.748	-12.7